**Bond lengths and angles, calculated (gas phase, atoms numbered as in the SMILES, hydrogens last)**

**O=C[C@H](CC(F)(F)F)c1ccc(F)cc1**

bond,length (Å)
O1=C2,1.206
C2-C3,1.516
C3-C4,1.525
C4-C5,1.504
C5-F6,1.337
C5-F7,1.337
C5-F8,1.343
C3-C9,1.513
C9:C10,1.392
C10:C11,1.390
C11:C12,1.382
C12-F13,1.341
C12:C14,1.383
C14:C15,1.389
C15:C9,1.395

angle,value (degrees)
O1-C2-C3,124.3
C2-C3-C4,110.1
C2-C3-C9,108.1
C4-C3-C9,114.6
C3-C4-C5,113.4
C4-C5-F6,112.9
C4-C5-F7,110.8
C4-C5-F8,111.7
F6-C5-F7,107.1
F6-C5-F8,106.9
F7-C5-F8,107.1
C3-C9-C10,121.1
C3-C9-C15,119.9
C10-C9-C15,119.0

**O=C(O)c1cc[nH]c1C[C@H](S)[C@H]1CCC[C@H]1NCc1ncn[nH]1**

bond,length (Å)
O1=C2,1.208
C2-O3,1.357
C2-C4,1.457
C4:C5,1.426
C5:C6,1.366
C6:N7,1.374
N7:C8,1.363
C8-C9,1.492
C9-C10,1.540
C10-S11,1.827
C10-C12,1.525
C12-C13,1.537
C13-C14,1.545
C14-C15,1.539
C15-C16,1.527
C16-N17,1.465
N17-C18,1.450
C18-C19,1.501
C19:N20,1.324
N20:C21,1.363
C21:N22,1.317
N22:N23,1.354
C8:C4,1.387
C16-C12,1.538
N23:C19,1.341

angle,value (degrees)
O1-C2-O3,121.3
O1-C2-C4,124.9
O3-C2-C4,113.7
C2-C4-C5,123.1
C2-C4-C8,129.2
C5-C4-C8,107.7
C4-C5-C6,107.0
C5-C6-N7,108.0
C6-N7-C8,110.4
N7-C8-C9,119.1
N7-C8-C4,106.9
C9-C8-C4,133.9
C8-C9-C10,113.4
C9-C10-S11,107.4